## Reaction enthalpies from bond strengths, computed (gas phase, 298.15 K, bond dissociation enthalpies in kJ/mol, machine-learned potential, ±2 kJ/mol)

COC(=O)c1cccc(C2CC2)c1[N+](=O)[O-] + [H][H] -> C + O=C(O)c1cccc(C2CC2)c1[N+](=O)[O-]
Broken: C-O in COC(=O)c1cccc(C2CC2)c1[N+](=O)[O-] 375.6, H-H in [H][H] 435.4
Formed: C-H in C 438.0, O-H in O=C(O)c1cccc(C2CC2)c1[N+](=O)[O-] 463.1
ΔH = 811.0 - 901.1 = -90.1 kJ/mol

Oc1nc(Cl)cs1 + C -> Cc1csc(O)n1 + Cl
Broken: C-Cl in Oc1nc(Cl)cs1 406.2, C-H in C 438.0
Formed: C-C in Cc1csc(O)n1 449.3, Cl-H in Cl 431.1
ΔH = 844.2 - 880.4 = -36.2 kJ/mol